**Calculated bond strengths (gas phase, 298.15 K, some bonds left out, ±0.5 kcal/mol)**

c1ccc2cscc2c1

| bond | radicals formed | bond dissociation enthalpy (kcal/mol) |
| --- | --- | --- |
| C-H | [c]1ccc2cscc2c1 + hydrogen atom ([H]) | 112.7 |
| C-H | [c]1cccc2cscc12 + hydrogen atom ([H]) | 113.1 |
| C-H | [c]1scc2ccccc12 + hydrogen atom ([H]) | 118.5 |

c1ccc2n[nH]cc2c1

| bond | radicals formed | bond dissociation enthalpy (kcal/mol) |
| --- | --- | --- |
| N-H | C1=c2ccccc2=N[N]1 + hydrogen atom ([H]) | 94.5 |
| C-H | [c]1ccc2c[nH]nc2c1 + hydrogen atom ([H]) | 112.6 |
| C-H | [c]1cccc2n[nH]cc12 + hydrogen atom ([H]) | 112.8 |
| C-H | [c]1ccc2n[nH]cc2c1 + hydrogen atom ([H]) | 113.0 |
| C-H | [c]1cccc2c[nH]nc12 + hydrogen atom ([H]) | 114.3 |
| C-H | [c]1[nH]nc2ccccc12 + hydrogen atom ([H]) | 119.9 |

c1ccc2n[nH]nc2c1

| bond | radicals formed | bond dissociation enthalpy (kcal/mol) |
| --- | --- | --- |
| N-H | c1ccc2c(c1)=N[N]N=2 + hydrogen atom ([H]) | 103.7 |
| C-H | [c]1ccc2n[nH]nc2c1 + hydrogen atom ([H]) | 113.0 |
| C-H | [c]1cccc2n[nH]nc12 + hydrogen atom ([H]) | 114.5 |

c1ccc2nc(N=NC3CCCCC3)ncc2c1

| bond | radicals formed | bond dissociation enthalpy (kcal/mol) |
| --- | --- | --- |
| C-N | [N]=Nc1ncc2ccccc2n1 + [CH]1CCCCC1 | 57.8 |
| C-N | [c]1ncc2ccccc2n1 + [N]=NC1CCCCC1 | 63.3 |
| C-H | [CH]1CCCC(N=Nc2ncc3ccccc3n2)C1 + hydrogen atom ([H]) | 99.0 |
| C-H | [CH]1CCC(N=Nc2ncc3ccccc3n2)CC1 + hydrogen atom ([H]) | 99.2 |
| C-H | [CH]1CCCCC1N=Nc1ncc2ccccc2n1 + hydrogen atom ([H]) | 100.3 |
| C-H | [c]1nc(N=NC2CCCCC2)nc2ccccc12 + hydrogen atom ([H]) | 105.5 |
| C-H | [c]1ccc2cnc(N=NC3CCCCC3)nc2c1 + hydrogen atom ([H]) | 112.7 |
| C-H | [c]1cccc2nc(N=NC3CCCCC3)ncc12 + hydrogen atom ([H]) | 113.2 |
| C-H | [c]1ccc2nc(N=NC3CCCCC3)ncc2c1 + hydrogen atom ([H]) | 113.3 |
| C-H | [c]1cccc2cnc(N=NC3CCCCC3)nc12 + hydrogen atom ([H]) | 115.4 |

c1ccc2nc(SC3CCC4CCOC4N3)nnc2c1

| bond | radicals formed | bond dissociation enthalpy (kcal/mol) |
| --- | --- | --- |
| C-S | [S]c1nnc2ccccc2n1 + [CH]1CCC2CCOC2N1 | 72.3 |
| C-H | c1ccc2nc(S[C]3CCC4CCOC4N3)nnc2c1 + hydrogen atom ([H]) | 88.9 |
| C-H | c1ccc2nc(SC3CCC4CCO[C]4N3)nnc2c1 + hydrogen atom ([H]) | 91.7 |
| C-S | [c]1nnc2ccccc2n1 + [S]C1CCC2CCOC2N1 | 92.9 |
| C-H | [CH]1CC2CCC(Sc3nnc4ccccc4n3)NC2O1 + hydrogen atom ([H]) | 93.0 |
| C-H | [CH]1COC2NC(Sc3nnc4ccccc4n3)CCC12 + hydrogen atom ([H]) | 97.0 |
| C-H | c1ccc2nc(SC3CC[C]4CCOC4N3)nnc2c1 + hydrogen atom ([H]) | 97.9 |
| C-H | [CH]1CC(Sc2nnc3ccccc3n2)NC2OCCC12 + hydrogen atom ([H]) | 99.0 |
| C-H | [CH]1CC2CCOC2NC1Sc1nnc2ccccc2n1 + hydrogen atom ([H]) | 100.1 |
| N-H | c1ccc2nc(SC3CCC4CCOC4[N]3)nnc2c1 + hydrogen atom ([H]) | 100.7 |
| C-H | [c]1ccc2nnc(SC3CCC4CCOC4N3)nc2c1 + hydrogen atom ([H]) | 111.5 |
| C-H | [c]1ccc2nc(SC3CCC4CCOC4N3)nnc2c1 + hydrogen atom ([H]) | 111.8 |
| C-H | [c]1cccc2nnc(SC3CCC4CCOC4N3)nc12 + hydrogen atom ([H]) | 117.7 |
| C-H | [c]1cccc2nc(SC3CCC4CCOC4N3)nnc12 + hydrogen atom ([H]) | 117.7 |

c1ccc2nc3c(cc2c1)CCCN3

| bond | radicals formed | bond dissociation enthalpy (kcal/mol) |
| --- | --- | --- |
| C-H | [CH]1CCNc2nc3ccccc3cc21 + hydrogen atom ([H]) | 84.5 |
| C-H | [CH]1CCc2cc3ccccc3nc2N1 + hydrogen atom ([H]) | 89.5 |
| N-H | c1ccc2nc3c(cc2c1)CCC[N]3 + hydrogen atom ([H]) | 95.2 |
| C-H | [CH]1CNc2nc3ccccc3cc2C1 + hydrogen atom ([H]) | 100.0 |
| C-H | [c]1c2c(nc3ccccc13)NCCC2 + hydrogen atom ([H]) | 112.3 |
| C-H | [c]1ccc2cc3c(nc2c1)NCCC3 + hydrogen atom ([H]) | 112.4 |
| C-H | [c]1cccc2nc3c(cc12)CCCN3 + hydrogen atom ([H]) | 112.5 |
| C-H | [c]1ccc2nc3c(cc2c1)CCCN3 + hydrogen atom ([H]) | 113.1 |
| C-H | [c]1cccc2cc3c(nc12)NCCC3 + hydrogen atom ([H]) | 114.5 |

c1ccc2nc3ccccc3cc2c1

| bond | radicals formed | bond dissociation enthalpy (kcal/mol) |
| --- | --- | --- |
| C-H | [c]1ccc2cc3ccccc3nc2c1 + hydrogen atom ([H]) | 112.6 |
| C-H | [c]1cccc2nc3ccccc3cc12 + hydrogen atom ([H]) | 112.8 |
| C-H | [c]1c2ccccc2nc2ccccc12 + hydrogen atom ([H]) | 112.9 |
| C-H | [c]1ccc2nc3ccccc3cc2c1 + hydrogen atom ([H]) | 113.0 |
| C-H | [c]1cccc2cc3ccccc3nc12 + hydrogen atom ([H]) | 114.9 |

c1ccc2nocc2c1

| bond | radicals formed | bond dissociation enthalpy (kcal/mol) |
| --- | --- | --- |
| C-H | [c]1ccc2conc2c1 + hydrogen atom ([H]) | 112.8 |
| C-H | [c]1ccc2nocc2c1 + hydrogen atom ([H]) | 113.3 |
| C-H | [c]1cccc2nocc12 + hydrogen atom ([H]) | 113.4 |
| C-H | [c]1cccc2conc12 + hydrogen atom ([H]) | 115.0 |
| C-H | [c]1onc2ccccc12 + hydrogen atom ([H]) | 118.8 |